Fish of single atoms of Al and O, Al6O8, computed

Start (Å):
O (4.70, -0.00, 0.02); O (1.70, 1.51, 0.07); Al (0.32, 2.27, 0.03); O (-1.00, 1.52, -0.02); Al (-2.31, 0.42, 0.01); O (-3.66, -0.68, -0.03); Al (-4.73, -1.69, 0.01); O (-4.77, 0.03, -0.06); Al (-4.88, 1.67, -0.08); O (-3.60, 0.65, -0.01); Al (-1.12, -1.40, 0.11); O (0.27, -2.22, -0.01); Al (1.71, -1.54, -0.06); O (3.35, -0.77, 0.00)

Relaxed: Al6O8
Energy released: 41.9 eV, ±2%


Pair of linked rings of single atoms of S, S24

Start (Å):
S (3.64, 0.02, 0.02); S (2.94, 1.67, -0.05); S (1.60, 2.90, -0.04); S (-0.03, 3.41, 0.01); S (-1.86, 3.05, -0.02); S (-2.97, 1.73, -0.08); S (-3.40, -0.03, 0.06); S (-2.93, -1.68, -0.06); S (-1.85, -3.18, 0.00); S (0.02, -3.42, 0.02); S (1.62, -2.90, -0.00); S (3.00, -1.71, 0.04); S (7.14, 0.05, -0.03); S (6.53, -0.02, 1.64); S (5.25, 0.03, 2.91); S (3.61, -0.07, 3.43); S (1.75, 0.04, 3.10); S (0.55, -0.04, 1.68); S (0.21, -0.02, 0.01); S (0.59, 0.06, -1.66); S (1.89, 0.04, -3.08); S (3.63, -0.07, -3.46); S (5.23, -0.04, -2.90); S (6.56, -0.04, -1.72)

Relaxed: 2 S5, 2 S4 and 2 S3
Energy released: 1008 kcal/mol, ±2%

Heated to 2200 K, 1.5 ps at each temperature: S5, S4 and 5 S3


Spring of single atoms of Si, Si25

Start (Å):
Si 2.88 -0.09 -0.03
Si 2.18 1.75 0.38
Si 0.87 2.75 0.74
Si -1.03 2.64 1.18
Si -2.37 1.50 1.50
Si -2.76 -0.09 1.92
Si -2.01 -1.90 2.26
Si -0.62 -2.74 2.60
Si 1.18 -2.44 2.96
Si 2.40 -1.28 3.44
Si 2.71 0.53 3.85
Si 1.88 2.05 4.13
Si 0.29 2.65 4.62
Si -1.49 2.33 4.91
Si -2.65 1.15 5.24
Si -2.69 -0.67 5.72
Si -1.72 -2.14 6.01
Si 0.03 -2.87 6.41
Si 1.65 -2.22 6.84
Si 2.72 -0.83 7.19
Si 2.69 0.98 7.48
Si 1.49 2.24 7.96
Si -0.11 2.72 8.27
Si -1.85 2.08 8.73
Si -2.79 0.66 9.15

Relaxed: Si25
Energy released: 72.4 eV, ±2%

Relaxed positions (Å):
Si -0.45 1.18 2.61
Si 2.02 2.78 2.29
Si 1.45 4.80 3.44
Si -0.49 3.50 2.54
Si -2.58 0.38 2.05
Si -2.53 -1.59 3.32
Si -1.74 -3.80 3.34
Si 0.27 -3.45 4.50
Si 2.07 -2.14 3.79
Si 1.33 0.05 3.42
Si 3.42 1.17 3.49
Si 3.11 3.39 4.51
Si 1.05 3.89 5.77
Si -0.87 2.85 4.75
Si -3.05 0.83 4.29
Si -3.76 -1.49 5.25
Si -2.01 -2.98 5.51
Si -0.12 -3.66 6.80
Si 0.78 -1.61 6.06
Si 2.96 -0.92 5.63
Si 4.24 1.06 5.87
Si 1.99 1.74 6.11
Si 0.03 0.54 5.56
Si -1.94 1.59 6.37
Si -4.29 0.66 6.18


Tree of single atoms of O, O12

Start (Å):
O (0.10, 0.03, 0.08); O (0.04, 1.36, -0.00); O (-0.05, 2.80, 0.06); O (-0.17, 4.16, 0.00); O (-0.05, 5.59, 0.03); O (0.04, 6.83, 0.02); O (-2.94, 2.98, 0.04); O (-1.57, 2.41, -0.01); O (1.43, 2.39, 0.09); O (3.00, 3.09, -0.05); O (-1.96, 5.35, 0.02); O (2.07, 5.42, 0.00)

Relaxed: 5 O2 (oxygen) and 2 O
Energy released: 471 kcal/mol, ±2%

Relaxed positions (Å):
O 0.05 -1.10 0.02
O -0.02 0.10 -0.02
O 0.00 3.07 0.09
O 0.01 4.27 0.01
O -0.06 7.29 0.07
O -0.01 8.49 0.05
O -3.35 2.76 -0.01
O -2.77 1.70 -0.10
O 2.86 1.67 0.14
O 3.23 2.75 -0.23
O -2.56 5.68 0.05
O 2.54 5.73 0.21